# Reaction thermochemistry, calculated (gas phase, 298.15 K, ±0.6 kcal/mol)

reaction                                                                      heat of reaction (kcal/mol)  Gibbs energy of reaction (kcal/mol)
NCC1CCN(O)CC1 + ClCl (chlorine) = NC(Cl)C1CCN(O)CC1 + Cl (hydrogen chloride)  -36.0                        -35.1
NCC1CCN(O)CC1 + C (methane) = CC1CCN(O)CC1 + CN (methylamine)                 4.1                          2.3
NCC1CCN(O)CC1 + ClCl (chlorine) = NCC1(Cl)CCN(O)CC1 + Cl (hydrogen chloride)  -34.3                        -33.1